Calculated positions (Å), relaxed positions (Å), forces (kJ/mol/Å, ±0.9) and work on the way back, half of force times distance (kJ/mol), a distorted molecule. Atoms in the order of the SMILES, hydrogens last

CC(=O)/C=C(\O)Cl

C1: at (-1.448, 0.857, 0.606); relaxed (-1.523, 1.056, 0.499); force (168.1, 715.8, -830.3); work (109.3)
C2: at (-0.557, -0.187, 0.267); relaxed (-0.565, -0.056, 0.186); force (-12.9, 738.0, -55.8); work (50.7)
O3: at (-0.963, -1.245, 0.201); relaxed (-0.949, -1.234, 0.281); force (-321.8, -992.4, 68.9); work (-5.0)
C4: at (0.627, 0.207, -0.240); relaxed (0.776, 0.267, -0.232); force (619.0, 615.8, -61.7); work (64.3)
C5: at (1.601, -0.602, -0.533); relaxed (1.620, -0.761, -0.520); force (-81.1, -759.0, -210.6); work (58.2)
O6: at (1.148, -2.043, -0.698); relaxed (1.299, -2.021, -0.448); force (78.9, 406.6, 218.2); work (37.7)
Cl7: at (3.179, -0.370, -1.019); relaxed (3.235, -0.477, -1.017); force (26.9, 36.3, 1.1); work (-1.2)
H8: at (-0.914, 1.900, 0.661); relaxed (-1.023, 2.016, 0.585); force (-95.3, -193.6, 30.0); work (-7.2)
H9: at (-2.211, 1.099, -0.431); relaxed (-2.262, 1.110, -0.299); force (198.0, -106.0, 300.2); work (14.2)
H10: at (-1.950, 0.673, 1.362); relaxed (-2.049, 0.821, 1.421); force (-491.7, -147.5, 666.7); work (33.1)
H11: at (1.151, 1.282, -0.293); relaxed (1.112, 1.286, -0.312); force (-221.3, -178.0, 61.5); work (3.4)
H12: at (0.243, -1.889, -0.103); relaxed (0.329, -2.007, -0.144); force (133.4, -136.0, -188.0); work (17.6)

Sum of the work: 375.2 kJ/mol. Energy above the relaxed shape: 384.0 kJ/mol